# Enthalpies of isomers (calculated, gas phase, 298.15 K)

## C14H27N5OSSi (±0.3 kcal/mol)

| isomer | enthalpy above the lowest of these (kcal/mol) |
| --- | --- |
| CCO[C@H]1[C@@H](N)CS[C@H]([Si](C)(C)C)N1CNc1ncccn1 | 0.0 |
| CCO[C@H]1[C@@H](N)CS[C@@H]([Si](C)(C)C)N1CNc1ncccn1 | 4.1 |

## C11H21NO4 (±0.7 kcal/mol)

| isomer | enthalpy above the lowest of these (kcal/mol) |
| --- | --- |
| COC(=O)[C@H](O)[C@]1(C(C)C)NC[C@H](C)CO1 | 0.0 |
| OCC[C@H]1COC[C@H]1CO[C@H]1NCCCO1 | 21.9 |

## C5H8BrNO (±0.18 kcal/mol)

| isomer | enthalpy above the lowest of these (kcal/mol) |
| --- | --- |
| NC(=O)C/C=C/CBr | 0.0 |
| NC(=O)C/C=C\CBr | 0.8 |

## C14H18N2O2 (±0.3 kcal/mol)

| isomer | enthalpy above the lowest of these (kcal/mol) |
| --- | --- |
| O/N=C/[C@]12CCC[C@H]1N[C@H](Oc1ccccc1)C2 | 0.0 |
| O/N=C\[C@]12CCC[C@H]1N[C@H](Oc1ccccc1)C2 | 0.8 |
| O/N=C/[C@]12CCC[C@H]1N[C@@H](Oc1ccccc1)C2 | 1.8 |
| O/N=C/[C@]12CCC[C@@H]1N[C@H](Oc1ccccc1)C2 | 14.9 |

## C12H11F3O3 (±0.3 kcal/mol)

| isomer | enthalpy above the lowest of these (kcal/mol) |
| --- | --- |
| COc1ccc(/C=C/[C@H](C=O)OC(F)(F)F)cc1 | 0.0 |
| COc1ccc(/C=C\[C@H](C=O)OC(F)(F)F)cc1 | 1.1 |

## C10H16FNO2 (±0.6 kcal/mol)

| isomer | enthalpy above the lowest of these (kcal/mol) |
| --- | --- |
| O=C(O)[C@]12CCCC[C@@H]1NCC[C@H]2F | 0.0 |
| CC(=O)[C@H]1C[C@H](/C=N/O)CCC[C@@H]1F | 58.9 |

## C6H15NO4S (±0.5 kcal/mol)

| isomer | enthalpy above the lowest of these (kcal/mol) |
| --- | --- |
| CO[C@](O)(CS(C)(=O)=O)N(C)C | 0.0 |
| COC(CN)(CS(C)(=O)=O)OC | 8.6 |
| CN(C)COCOCS(C)(=O)=O | 18.9 |

## C11H13OP (±0.6 kcal/mol)

| isomer | enthalpy above the lowest of these (kcal/mol) |
| --- | --- |
| CC#Cc1cccc(P(C)(C)=O)c1 | 0.0 |
| C#CCc1cccc(P(C)(C)=O)c1 | 6.3 |
| CP(C)/C=C/c1cccc(C=O)c1 | 14.0 |
| C[P@](C/C=C/C=O)c1ccccc1 | 18.2 |
| CP(C)C#CCOc1ccccc1 | 47.5 |
| CC#C[P@H]Cc1ccc(OC)cc1 | 50.0 |